**Reaction enthalpies from bond strengths (computed, isolated molecules, 298.15 K, bond dissociation enthalpies in kJ/mol, ±2 kJ/mol)**

N#CCC(=O)OCN + N → N#CC(N)C(=O)OCN + [H][H]
Broken: C-H in N#CCC(=O)OCN 379.9, N-H in N 448.6
Formed: C-N in N#CC(N)C(=O)OCN 316.5, H-H in [H][H] 435.4
ΔH = 828.5 - 751.9 = 76.6 kJ/mol

N#CCC(=O)OCO + O → N#CCC(=O)O + OCO
Broken: C-O in N#CCC(=O)OCO 416.5, O-H in O 496.4
Formed: C-O in N#CCC(=O)O 458.5, O-H in OCO 439.4
ΔH = 912.9 - 897.9 = 15.0 kJ/mol